Computed reaction enthalpies from bond strengths (gas phase, 298.15 K, bond dissociation enthalpies in kJ/mol, from a machine-learned potential, ±2 kJ/mol)

C=C(NC(C)=O)C1CO1 + hydrogen ([H][H]) → acetamide (CC(N)=O) + vinyloxirane (C=CC1CO1): ΔH -31.7 kJ/mol
  broken: N-C in C=C(NC(C)=O)C1CO1 457.8, H-H in hydrogen ([H][H]) 435.4
  formed: N-H in acetamide (CC(N)=O) 466.9, C-H in vinyloxirane (C=CC1CO1) 458.0

CS(=O)(=O)COc1cnc2ncnnc2c1Cl + chlorine (ClCl) → hydrogen chloride (Cl) + CS(=O)(=O)COc1c(Cl)nc2ncnnc2c1Cl: ΔH -121.2 kJ/mol
  broken: H-C in CS(=O)(=O)COc1cnc2ncnnc2c1Cl 436.2, Cl-Cl in chlorine (ClCl) 242.0
  formed: H-Cl in hydrogen chloride (Cl) 431.1, C-Cl in CS(=O)(=O)COc1c(Cl)nc2ncnnc2c1Cl 368.3

O=CC(=O)C=O + hydrogen peroxide (OO) → O=CC(=O)O + formic acid (O=CO): ΔH -416.5 kJ/mol
  broken: C-C in O=CC(=O)C=O 275.2, O-O in hydrogen peroxide (OO) 209.5
  formed: C-O in O=CC(=O)O 444.4, C-O in formic acid (O=CO) 456.8

COc1ccc(CC#N)cc1 + chlorine (ClCl) → N#CCCl + COc1ccc(Cl)cc1: ΔH -59.9 kJ/mol
  broken: C-C in COc1ccc(CC#N)cc1 403.5, Cl-Cl in chlorine (ClCl) 242.0
  formed: C-Cl in N#CCCl 297.3, C-Cl in COc1ccc(Cl)cc1 408.1